Conformers, calculated (gas phase, atoms numbered as in the SMILES, hydrogens last, machine-learned potential, ±0.004 eV)

CC(C)(C)[C@@H]1C[C@@](Cl)(Br)[C@@]2(CO)C[C@H](OC(F)(F)F)N[C@H]12:

conformer,shape,energy above the lowest (eV)
1,C1-C2-C5-C6 65°; C7-C10-C11-O12 90°; C10-C11-O12-H36 -72°; C13-C14-O15-C16 154°; C14-O15-C16-F17 172°,0.000
2,C1-C2-C5-C6 65°; C7-C10-C11-O12 90°; C10-C11-O12-H36 -72°; C13-C14-O15-C16 98°; C14-O15-C16-F17 -177°,0.026
3,C1-C2-C5-C6 61°; C7-C10-C11-O12 -172°; C10-C11-O12-H36 40°; C13-C14-O15-C16 153°; C14-O15-C16-F17 -66°; hydrogen bond O12-H···N20 1.96 Å,0.036
4,C1-C2-C5-C6 -60°; C7-C10-C11-O12 -172°; C10-C11-O12-H36 41°; C13-C14-O15-C16 96°; C14-O15-C16-F17 -176°; hydrogen bond O12-H···N20 1.97 Å,0.071

CC(C)(C)[C@@H]1C[C@@](Cl)(Br)[C@]2(CO)C[C@@H](OC(F)(F)F)N[C@@H]12:

conformer,shape,energy above the lowest (eV)
1,C1-C2-C5-C6 -58°; C7-C10-C11-O12 -93°; C10-C11-O12-H36 72°; C13-C14-O15-C16 -154°; C14-O15-C16-F17 -172°,0.000
2,C1-C2-C5-C6 -58°; C7-C10-C11-O12 -94°; C10-C11-O12-H36 73°; C13-C14-O15-C16 -98°; C14-O15-C16-F17 -64°,0.024
3,C1-C2-C5-C6 -178°; C7-C10-C11-O12 -101°; C10-C11-O12-H36 -86°; C13-C14-O15-C16 -155°; C14-O15-C16-F17 -174°; hydrogen bond O12-H···O15 2.24 Å,0.025
4,C1-C2-C5-C6 62°; C7-C10-C11-O12 171°; C10-C11-O12-H36 -41°; C13-C14-O15-C16 -96°; C14-O15-C16-F17 55°; hydrogen bond O12-H···N20 1.97 Å,0.055
5,C1-C2-C5-C6 -55°; C7-C10-C11-O12 156°; C10-C11-O12-H36 72°; C13-C14-O15-C16 -126°; C14-O15-C16-F17 -178°; hydrogen bond O12-H···O15 2.17 Å; hydrogen bond N20-H···O12 2.19 Å,0.130

CC(C)(C)[C@@H]1C[C@@](Cl)(Br)[C@]2(CO)C[C@H](OC(F)(F)F)N[C@H]12:

conformer,shape,energy above the lowest (eV)
1,C1-C2-C5-C6 176°; C7-C10-C11-O12 -176°; C10-C11-O12-H36 -179°; C13-C14-O15-C16 156°; C14-O15-C16-F17 53°,0.000
2,C1-C2-C5-C6 49°; C7-C10-C11-O12 85°; C10-C11-O12-H36 -72°; C13-C14-O15-C16 156°; C14-O15-C16-F17 173°,0.031
3,C1-C2-C5-C6 51°; C7-C10-C11-O12 -176°; C10-C11-O12-H36 180°; C13-C14-O15-C16 99°; C14-O15-C16-F17 64°,0.041
4,C1-C2-C5-C6 172°; C7-C10-C11-O12 -54°; C10-C11-O12-H36 -55°; C13-C14-O15-C16 158°; C14-O15-C16-F17 52°,0.140
5,C1-C2-C5-C6 49°; C7-C10-C11-O12 -55°; C10-C11-O12-H36 -49°; C13-C14-O15-C16 -84°; C14-O15-C16-F17 167°,0.245